## Enthalpies of isomers (computed, gas phase, 298.15 K, machine-learned potential, ±0.3 kcal/mol)

### C14H14O2

isomer: ΔH relative to the lowest isomer listed (kcal/mol)
COc1ccc(/C(C)=C/c2ccco2)cc1: 0.0
COc1ccc(/C(C)=C\c2ccco2)cc1: 0.4

### C16H25NO2S2

CS[C@@]1(O)CCCC[C@@H]1C#C[C@]12CSCC[C@@H]1O[C@@H](N)C2: 0.0
CS[C@@]1(O)CCCC[C@@H]1C#C[C@@]12CSCC[C@@H]1O[C@@H](N)C2: 0.4
CS[C@@]1(O)CCCC[C@H]1C#C[C@@]12CSCC[C@@H]1O[C@@H](N)C2: 0.9
CS[C@@]1(O)CCCC[C@@H]1C#C[C@]12CSCC[C@H]1O[C@@H](N)C2: 2.8

### C12H14OS

Cc1ccc([C@@H]2C=C([S@@](C)=O)C2)cc1: 0.0
Cc1ccc([C@@H]2C=C([S@](C)=O)C2)cc1: 0.2